**Calculated heats of reaction (gas phase, 298.15 K, ±3 kJ/mol)**

| reaction | type | heat of reaction (kJ/mol) | ΔG (kJ/mol) |
| --- | --- | --- | --- |
| Fc1ccc(C=CBr)cc1 + BrBr → Fc1ccc(C(Br)C(Br)Br)cc1 | addition of bromine to the C=C bond | -91.5 | -39.6 |
| CC(=O)c1ccnc(C(N)=O)n1 + C#N → CC(O)(C#N)c1ccnc(C(N)=O)n1 | addition of hydrogen cyanide to the carbonyl group | -43.0 | 6.8 |
| NC1CCCC(F)C1 + ClCl → NC1CCCC(F)C1Cl + Cl | chlorination of a saturated carbon | -127.4 | -124.1 |
| O=CC1NC1c1ccccc1 + O → OC(O)C1NC1c1ccccc1 | hydration of the carbonyl group | -23.8 | 24.5 |
| CC(=O)NCOC(=O)NCC(=O)O → CNC(=O)OCNC(C)=O + O=C=O | loss of carbon dioxide | -26.9 | -75.0 |
| O=C(Cc1cccs1)Oc1ccccc1 + C → CCc1cccs1 + O=COc1ccccc1 | exchange of groups with methane | 34.5 | 22.4 |
| C#Cc1cc(S(C)(=O)=O)ccn1 + ClCl → C#Cc1cc(S(C)(=O)=O)c(Cl)cn1 + Cl | chlorination of the aromatic ring | -105.3 | -102.2 |